A distorted molecule, calculated positions (Å) and forces (kcal/mol/Å, ±0.2). Atoms in the order of the SMILES, hydrogens last

O=[N+]([O-])c1ccc(-c2ccc([C@H]3CO3)[nH]2)cc1

Energy above the relaxed shape: 11.4 kcal/mol

{"atoms": ["O", "N", "O", "C", "C", "C", "C", "C", "C", "C", "C", "C", "C", "O", "N", "C", "C", "H", "H", "H", "H", "H", "H", "H", "H", "H", "H"],
 "positions": [[3.33, -2.301, -4.222], [2.697, -2.766, -3.279], [2.574, -3.985, -3.053], [1.923, -1.834, -2.455], [2.09, -0.429, -2.702], [1.333, 0.38, -1.855], [0.569, -0.084, -0.801], [-0.164, 0.88, 0.054], [-0.484, 2.209, -0.158], [-1.206, 2.653, 0.996], [-1.261, 1.588, 1.864], [-1.898, 1.449, 3.136], [-2.892, 0.404, 3.442], [-1.54, 0.257, 3.893], [-0.671, 0.507, 1.282], [0.476, -1.427, -0.57], [1.178, -2.35, -1.415], [2.68, -0.102, -3.496], [1.44, 1.505, -1.982], [-0.25, 2.804, -1.05], [-1.577, 3.639, 1.109], [-1.949, 2.383, 3.797], [-3.635, 0.55, 4.235], [-3.197, -0.222, 2.598], [-0.442, -0.314, 1.777], [-0.113, -1.863, 0.179], [1.104, -3.395, -1.257]],
 "forces": [[1.0, -2.5, 10.9], [-15.1, -25.6, -15.3], [7.5, 29.0, -0.7], [22.6, 21.7, -2.9], [-51.8, -48.8, 49.9], [37.6, 53.8, -32.4], [-23.3, 25.3, 22.7], [10.5, -9.2, -12.0], [-2.9, 0.9, 0.6], [20.2, -14.6, -17.5], [-0.4, 6.0, -19.5], [-16.7, 24.5, 70.6], [-5.0, 1.6, -6.9], [-4.8, 4.9, -10.2], [2.1, 24.4, -23.7], [34.5, -45.8, -42.8], [-16.4, 47.3, 13.7], [18.1, 13.1, -21.6], [-6.0, -36.4, 3.4], [-4.1, -10.1, 13.2], [-8.6, 11.8, 8.6], [3.3, -31.1, -26.4], [7.9, 0.0, -7.8], [3.6, -0.7, 9.7], [3.5, -17.4, 11.8], [-18.0, -5.4, 23.6], [0.8, -16.5, 1.2]]}